Relaxed molecules, calculated positions (Å). Atoms in no particular order

atom x y z
C1 -1.955 1.468 0.364
C2 1.394 -2.191 -0.068
H3 -0.320 3.319 0.933
H4 0.468 -2.460 -1.987
H5 2.217 -1.642 1.832
F6 1.086 -4.497 0.261
F7 3.002 -3.679 0.796
C8 1.994 -3.567 -0.071
H9 -2.465 0.837 -0.366
C10 1.595 -1.336 1.005
C11 0.215 0.321 -0.066
N12 -0.454 2.735 -2.447
C13 1.003 -0.077 1.007
C14 -2.722 2.753 0.530
H15 -0.566 -0.224 -1.996
C16 -0.441 2.281 -1.384
C17 -0.483 1.671 -0.029
H18 1.167 0.602 1.830
O19 0.179 2.491 0.900
H20 -3.815 2.652 0.620
C21 0.607 -1.797 -1.146
O22 -2.204 3.845 0.585
H23 -1.984 0.934 1.319
F24 2.462 -3.900 -1.279
C25 0.022 -0.542 -1.144

Bonds of each atom but hydrogen, with their lengths:
C1: H9 1.091, C14 1.506, C17 1.537, H23 1.095
C2: C8 1.501, C10 1.387, C21 1.392
F6: C8 1.341
F7: C8 1.334
C8: C2 1.501, F6 1.341, F7 1.334, F24 1.338
C10: C2 1.387, H5 1.079, C13 1.391
C11: C13 1.389, C17 1.520, C25 1.394
N12: C16 1.156
C13: C10 1.391, C11 1.389, H18 1.079
C14: C1 1.506, H20 1.101, O22 1.210
C16: N12 1.156, C17 1.487
C17: C1 1.537, C11 1.520, C16 1.487, O19 1.405
O19: H3 0.967, C17 1.405
C21: C2 1.392, H4 1.080, C25 1.385
O22: C14 1.210
F24: C8 1.338
C25: C11 1.394, H15 1.083, C21 1.385

Double bond: C14=O22
Triple bond: N12#C16
Aromatic bonds: C2:C10, C2:C21, C10:C13, C11:C13, C11:C25, C21:C25

SMILES: N#C[C@@](O)(CC=O)c1ccc(C(F)(F)F)cc1

Atoms in the order of the SMILES: N12, C16, C17, O19, C1, C14, O22, C11, C25, C21, C2, C8, F24, F7, F6, C10, C13

atom x y z
O1 0.813 -2.557 -3.321
H2 -2.120 1.367 0.685
H3 -0.517 -0.185 1.787
H4 1.425 0.650 3.944
H5 2.917 0.867 2.988
C6 1.897 0.496 2.974
C7 -1.054 1.572 0.660
O8 -1.963 -0.646 -0.698
H9 0.609 0.036 -2.617
H10 0.317 1.497 -0.944
O11 -1.000 -2.889 -1.852
H12 -1.624 -2.353 -1.331
H13 0.797 -3.516 -3.328
C14 -1.014 -0.026 -1.183
H15 -0.816 1.222 2.781
B16 -0.174 -2.056 -2.525
C17 -0.336 -0.478 -2.449
C18 1.112 1.189 1.892
N19 -0.542 1.098 -0.609
H20 -0.997 -0.196 -3.274
H21 -0.898 2.648 0.702
O22 1.642 1.938 1.097
C23 -0.371 0.897 1.836
H24 1.898 -0.577 2.784

Bonds of each atom but hydrogen, with their lengths:
O1: H13 0.959, B16 1.363
C6: H4 1.090, H5 1.085, C18 1.506, H24 1.090
C7: H2 1.086, N19 1.448, H21 1.088, C23 1.518
O8: C14 1.233
O11: H12 0.974, B16 1.352
C14: O8 1.233, C17 1.506, N19 1.347
B16: O1 1.363, O11 1.352, C17 1.588
C17: H9 1.089, C14 1.506, B16 1.588, H20 1.094
C18: C6 1.506, O22 1.214, C23 1.513
N19: C7 1.448, H10 1.005, C14 1.347
O22: C18 1.214
C23: H3 1.093, C7 1.518, H15 1.094, C18 1.513

Double bonds: O8=C14, C18=O22

SMILES: CC(=O)CCNC(=O)CB(O)O

Atoms in the order of the SMILES: C6, C18, O22, C23, C7, N19, C14, O8, C17, B16, O11, O1

atom x y z
C1 -0.717 0.078 0.394
H2 1.212 -2.678 -0.568
C3 0.200 0.931 0.852
Cl4 0.560 3.576 0.407
H5 -1.764 0.367 0.432
H6 0.254 2.409 2.408
H7 -1.041 -2.065 0.155
C8 -0.434 -1.243 -0.203
H9 1.253 0.674 0.831
H10 -0.082 -0.434 -2.255
H11 1.763 -0.936 -0.586
C12 -0.150 2.262 1.410
C13 -0.123 -1.336 -1.663
C14 0.948 -1.638 -0.680
H15 -1.224 2.422 1.422
F16 -0.655 -2.384 -2.357

Bonds of each atom but hydrogen, with their lengths:
C1: C3 1.334, H5 1.087, C8 1.477
C3: C1 1.334, H9 1.084, C12 1.485
Cl4: C12 1.799
C8: C1 1.477, H7 1.083, C13 1.496, C14 1.514
C12: C3 1.485, Cl4 1.799, H6 1.087, H15 1.086
C13: C8 1.496, H10 1.080, C14 1.485, F16 1.365
C14: H2 1.079, C8 1.514, H11 1.080, C13 1.485
F16: C13 1.365

Double bond: C1=C3

SMILES: F[C@@H]1C[C@H]1/C=C/CCl

Atoms in the order of the SMILES: F16, C13, C14, C8, C1, C3, C12, Cl4

atom x y z
C1 0.235 -1.100 0.054
C2 -0.968 -1.996 -2.666
C3 0.490 -2.087 -2.239
H4 -1.163 -1.059 -3.189
H5 1.966 -0.964 -1.115
H6 -1.629 -2.049 -1.803
F7 -1.228 3.722 2.987
N8 -0.257 0.062 1.979
O9 0.245 0.133 0.674
H10 0.642 0.017 -1.707
H11 1.137 -2.047 -3.116
F12 0.782 3.440 3.678
O13 -0.203 -2.094 0.543
H14 -1.231 -2.813 -3.336
O15 0.113 2.350 1.858
F16 0.421 4.485 1.830
H17 -0.646 1.302 3.519
C18 0.888 -0.963 -1.295
C19 -0.287 1.213 2.505
C20 0.021 3.493 2.588
H21 0.673 -3.041 -1.746

Bonds of each atom but hydrogen, with their lengths:
C1: O9 1.380, O13 1.191, C18 1.505
C2: C3 1.522, H4 1.091, H6 1.088, H14 1.089
C3: C2 1.522, H11 1.091, C18 1.521, H21 1.089
F7: C20 1.331
N8: O9 1.400, C19 1.266
O9: C1 1.380, N8 1.400
F12: C20 1.330
O13: C1 1.191
O15: C19 1.368, C20 1.359
F16: C20 1.311
C18: C1 1.505, C3 1.521, H5 1.093, H10 1.091
C19: N8 1.266, O15 1.368, H17 1.079
C20: F7 1.331, F12 1.330, O15 1.359, F16 1.311

Double bonds: C1=O13, N8=C19

SMILES: CCCC(=O)O/N=C\OC(F)(F)F

Atoms in the order of the SMILES: C2, C3, C18, C1, O13, O9, N8, C19, O15, C20, F16, F12, F7